# Computed bond lengths and angles (gas phase, atoms numbered as in the SMILES, hydrogens last)

## C=CC(=C)C(=C)C

| bond | length (Å) |
| --- | --- |
| C1=C2 | 1.337 |
| C2-C3 | 1.465 |
| C3=C4 | 1.342 |
| C3-C5 | 1.487 |
| C5=C6 | 1.335 |
| C5-C7 | 1.503 |

| angle | value (degrees) |
| --- | --- |
| C1-C2-C3 | 124.8 |
| C2-C3-C4 | 120.3 |
| C2-C3-C5 | 119.1 |
| C4-C3-C5 | 120.6 |
| C3-C5-C6 | 120.8 |
| C3-C5-C7 | 116.7 |
| C6-C5-C7 | 122.5 |

## COC(=O)CN(C=O)Cc1ccncc1

| bond | length (Å) |
| --- | --- |
| C1-O2 | 1.434 |
| O2-C3 | 1.336 |
| C3=O4 | 1.203 |
| C3-C5 | 1.516 |
| C5-N6 | 1.437 |
| N6-C7 | 1.361 |
| C7=O8 | 1.213 |
| N6-C9 | 1.446 |
| C9-C10 | 1.509 |
| C10:C11 | 1.390 |
| C11:C12 | 1.390 |
| C12:N13 | 1.334 |
| N13:C14 | 1.336 |
| C14:C15 | 1.389 |
| C15:C10 | 1.391 |

| angle | value (degrees) |
| --- | --- |
| C1-O2-C3 | 114.5 |
| O2-C3-O4 | 124.6 |
| O2-C3-C5 | 110.2 |
| O4-C3-C5 | 125.3 |
| C3-C5-N6 | 112.1 |
| C5-N6-C7 | 118.6 |
| C5-N6-C9 | 118.8 |
| C7-N6-C9 | 121.5 |
| N6-C7-O8 | 124.7 |
| N6-C9-C10 | 112.9 |
| C9-C10-C11 | 120.7 |
| C9-C10-C15 | 121.7 |
| C11-C10-C15 | 117.5 |
| C10-C11-C12 | 119.1 |

## C#C[C@@H]1CCC[C@@H](C(F)(F)F)N1

| bond | length (Å) |
| --- | --- |
| C1#C2 | 1.206 |
| C2-C3 | 1.476 |
| C3-C4 | 1.529 |
| C4-C5 | 1.523 |
| C5-C6 | 1.525 |
| C6-C7 | 1.523 |
| C7-C8 | 1.513 |
| C8-F9 | 1.332 |
| C8-F10 | 1.343 |
| C8-F11 | 1.339 |
| C7-N12 | 1.456 |
| N12-C3 | 1.466 |

| angle | value (degrees) |
| --- | --- |
| C1-C2-C3 | 177.8 |
| C2-C3-C4 | 111.2 |
| C2-C3-N12 | 112.6 |
| C4-C3-N12 | 109.1 |
| C3-C4-C5 | 110.7 |
| C4-C5-C6 | 110.3 |
| C5-C6-C7 | 109.9 |
| C6-C7-C8 | 111.2 |
| C6-C7-N12 | 110.0 |
| C8-C7-N12 | 108.4 |
| C7-C8-F9 | 113.3 |
| C7-C8-F10 | 111.0 |
| C7-C8-F11 | 110.6 |
| F9-C8-F10 | 107.1 |

## N#C[C@@H](N)[C@@H]1CC[C@H](B(O)OC(=O)O)C[C@H]1Br

| bond | length (Å) |
| --- | --- |
| N1#C2 | 1.156 |
| C2-C3 | 1.469 |
| C3-N4 | 1.466 |
| C3-C5 | 1.539 |
| C5-C6 | 1.532 |
| C6-C7 | 1.524 |
| C7-C8 | 1.533 |
| C8-B9 | 1.572 |
| B9-O10 | 1.341 |
| B9-O11 | 1.414 |
| O11-C12 | 1.327 |
| C12=O13 | 1.209 |
| C12-O14 | 1.329 |
| C8-C15 | 1.534 |
| C15-C16 | 1.518 |
| C16-Br17 | 1.966 |
| C16-C5 | 1.522 |

| angle | value (degrees) |
| --- | --- |
| N1-C2-C3 | 179.5 |
| C2-C3-N4 | 109.2 |
| C2-C3-C5 | 109.9 |
| N4-C3-C5 | 111.1 |
| C3-C5-C6 | 112.3 |
| C3-C5-C16 | 111.6 |
| C6-C5-C16 | 108.5 |
| C5-C6-C7 | 111.5 |
| C6-C7-C8 | 110.8 |
| C7-C8-B9 | 112.8 |
| C7-C8-C15 | 109.9 |
| B9-C8-C15 | 112.8 |
| C8-B9-O10 | 122.5 |
| C8-B9-O11 | 115.5 |

## NC[C@@]1(OC(=O)n2ncnn2)CCc2nnsc21

| bond | length (Å) |
| --- | --- |
| N1-C2 | 1.452 |
| C2-C3 | 1.520 |
| C3-O4 | 1.467 |
| O4-C5 | 1.318 |
| C5=O6 | 1.190 |
| C5-N7 | 1.434 |
| N7:N8 | 1.331 |
| N8:C9 | 1.315 |
| C9:N10 | 1.362 |
| N10:N11 | 1.296 |
| C3-C12 | 1.553 |
| C12-C13 | 1.549 |
| C13-C14 | 1.493 |
| C14:N15 | 1.358 |
| N15:N16 | 1.286 |
| N16:S17 | 1.709 |
| S17:C18 | 1.682 |
| C18-C3 | 1.492 |
| N11:N7 | 1.340 |
| C18:C14 | 1.365 |

| angle | value (degrees) |
| --- | --- |
| N1-C2-C3 | 109.8 |
| C2-C3-O4 | 101.9 |
| C2-C3-C12 | 113.8 |
| C2-C3-C18 | 113.5 |
| O4-C3-C12 | 113.4 |
| O4-C3-C18 | 111.9 |
| C12-C3-C18 | 102.8 |
| C3-O4-C5 | 118.5 |
| O4-C5-O6 | 129.7 |
| O4-C5-N7 | 108.4 |
| O6-C5-N7 | 121.9 |
| C5-N7-N8 | 121.9 |
| C5-N7-N11 | 124.2 |
| N8-N7-N11 | 113.9 |